**Tautomers, calculated (isolated molecules, 298.15 K, ±1.9 kJ/mol)**

| tautomer A | tautomer B | ΔH (A to B) (kJ/mol) | ΔG (A to B) (kJ/mol) | B at equilibrium (%) |
| --- | --- | --- | --- | --- |
| CN(CF)C(=O)CC1CC1 | CN(CF)C(O)=CC1CC1 | 85 | 88 | <1 |